**Computed conformers (gas phase, atoms numbered as in the SMILES, hydrogens last, ±0.4 kJ/mol)**

CN(C)CC#Cc1ccc(Cl)cc1

| conformer | shape | energy above the lowest (kJ/mol) |
| --- | --- | --- |
| 1 | C1-N2-C4-C5 62° | 0.00 |
| 2 | C1-N2-C4-C5 64° | 3.73 |

CC(C)/C=C/C(=O)CS

| conformer | shape | energy above the lowest (kJ/mol) |
| --- | --- | --- |
| 1 | C1-C2-C4-C5 -116°; C4-C5-C6-O7 -2°; C5-C6-C8-S9 72°; C6-C8-S9-H21 59° | 0.00 |
| 2 | C1-C2-C4-C5 -2°; C4-C5-C6-O7 2°; C5-C6-C8-S9 -71°; C6-C8-S9-H21 -59° | 0.34 |
| 3 | C1-C2-C4-C5 1°; C4-C5-C6-O7 2°; C5-C6-C8-S9 -71°; C6-C8-S9-H21 -59° | 0.39 |
| 4 | C1-C2-C4-C5 120°; C4-C5-C6-O7 179°; C5-C6-C8-S9 -178°; C6-C8-S9-H21 -4° | 1.09 |
| 5 | C1-C2-C4-C5 5°; C4-C5-C6-O7 -176°; C5-C6-C8-S9 -82°; C6-C8-S9-H21 -58° | 1.82 |

CC(C)/C=C\C(=O)CS

| conformer | shape | energy above the lowest (kJ/mol) |
| --- | --- | --- |
| 1 | C1-C2-C4-C5 143°; C4-C5-C6-O7 19°; C5-C6-C8-S9 -76°; C6-C8-S9-H21 -59° | 0.00 |
| 2 | C1-C2-C4-C5 144°; C4-C5-C6-O7 13°; C5-C6-C8-S9 68°; C6-C8-S9-H21 59° | 0.73 |
| 3 | C1-C2-C4-C5 140°; C4-C5-C6-O7 22°; C5-C6-C8-S9 72°; C6-C8-S9-H21 -69° | 4.56 |
| 4 | C1-C2-C4-C5 -97°; C4-C5-C6-O7 19°; C5-C6-C8-S9 57°; C6-C8-S9-H21 -172° | 9.13 |
| 5 | C1-C2-C4-C5 -107°; C4-C5-C6-O7 -161°; C5-C6-C8-S9 -102°; C6-C8-S9-H21 -54° | 9.30 |

CC(C)C[C@@H](CC=O)c1ccncc1

| conformer | shape | energy above the lowest (kJ/mol) |
| --- | --- | --- |
| 1 | C1-C2-C4-C5 176°; C2-C4-C5-C6 177°; C4-C5-C6-C7 -73°; C5-C6-C7-O8 -7°; C4-C5-C9-C10 121° | 0.00 |
| 2 | C1-C2-C4-C5 -62°; C2-C4-C5-C6 179°; C4-C5-C6-C7 -65°; C5-C6-C7-O8 124°; C4-C5-C9-C10 119° | 3.56 |
| 3 | C1-C2-C4-C5 179°; C2-C4-C5-C6 58°; C4-C5-C6-C7 179°; C5-C6-C7-O8 -134°; C4-C5-C9-C10 -95° | 7.06 |
| 4 | C1-C2-C4-C5 69°; C2-C4-C5-C6 163°; C4-C5-C6-C7 -164°; C5-C6-C7-O8 12°; C4-C5-C9-C10 129° | 7.76 |

COC(=O)c1cccc(OC(C)=O)c1OC

| conformer | shape | energy above the lowest (kJ/mol) |
| --- | --- | --- |
| 1 | C1-O2-C3-O4 -1°; O2-C3-C5-C6 -24°; C8-C9-O10-C11 116°; C9-O10-C11-C12 172°; C9-C14-O15-C16 126° | 0.00 |
| 2 | C1-O2-C3-O4 0°; O2-C3-C5-C6 33°; C8-C9-O10-C11 -104°; C9-O10-C11-C12 -171°; C9-C14-O15-C16 87° | 0.12 |
| 3 | C1-O2-C3-O4 -1°; O2-C3-C5-C6 145°; C8-C9-O10-C11 113°; C9-O10-C11-C12 173°; C9-C14-O15-C16 118° | 0.21 |
| 4 | C1-O2-C3-O4 -2°; O2-C3-C5-C6 154°; C8-C9-O10-C11 103°; C9-O10-C11-C12 172°; C9-C14-O15-C16 -83° | 2.16 |

CC(=O)O[C@@H]1C[C@@H]1c1ccccc1

| conformer | shape | energy above the lowest (kJ/mol) |
| --- | --- | --- |
| 1 | C1-C2-O4-C5 -173°; C2-O4-C5-C6 158°; C6-C7-C8-C9 30° | 0.00 |
| 2 | C1-C2-O4-C5 178°; C2-O4-C5-C6 -88°; C6-C7-C8-C9 43° | 8.34 |
| 3 | C1-C2-O4-C5 -179°; C2-O4-C5-C6 -87°; C6-C7-C8-C9 40° | 8.37 |
| 4 | C1-C2-O4-C5 4°; C2-O4-C5-C6 149°; C6-C7-C8-C9 154° | 22.17 |